Electron affinities of radicals (calculated, isolated molecules, 298.15 K, ±0.5 kcal/mol)

radical: anion; electron affinity (kcal/mol)
- [O]Cc1ccc(CO)s1: [O-]Cc1ccc(CO)s1; 56.1
- [O]c1ccc(-c2ccccc2)s1: [O-]c1ccc(-c2ccccc2)s1; 51.5